## Bond lengths and angles of O=[N+]([O-])[C@]1(OCc2ccc[nH]2)CO[C@H](O)C[C@H]2O[C@H](Cl)O[C@H]21, computed (isolated molecules, atoms numbered as in the SMILES, hydrogens last)

bond: length (Å)
O1=N2: 1.218
N2-O3: 1.218
N2-C4: 1.563
C4-O5: 1.360
O5-C6: 1.453
C6-C7: 1.477
C7:C8: 1.376
C8:C9: 1.421
C9:C10: 1.375
C10:N11: 1.365
C4-C12: 1.543
C12-O13: 1.404
O13-C14: 1.410
C14-O15: 1.404
C14-C16: 1.519
C16-C17: 1.512
C17-O18: 1.435
O18-C19: 1.367
C19-Cl20: 1.823
C19-O21: 1.380
O21-C22: 1.429
C22-C4: 1.529
N11:C7: 1.368
C22-C17: 1.541
C6-H23: 1.087
C6-H24: 1.089
C8-H25: 1.077
C9-H26: 1.075
C10-H27: 1.075
N11-H28: 1.005
C12-H29: 1.088
C12-H30: 1.090
C14-H31: 1.090
O15-H32: 0.960
C16-H33: 1.089
C16-H34: 1.087
C17-H35: 1.089
C19-H36: 1.083
C22-H37: 1.087

angle: value (degrees)
O1-N2-O3: 125.4
O1-N2-C4: 118.0
O3-N2-C4: 116.4
N2-C4-O5: 109.9
N2-C4-C12: 102.4
N2-C4-C22: 105.9
O5-C4-C12: 107.6
O5-C4-C22: 118.9
C12-C4-C22: 111.0
C4-O5-C6: 120.4
O5-C6-C7: 107.8
C6-C7-C8: 131.2
C6-C7-N11: 121.1
C8-C7-N11: 107.7